## Conformers, computed (gas phase, atoms numbered as in the SMILES, hydrogens last, ±0.4 kJ/mol)

### O=C(C/C=C/N1CCC[C@@H]2COCC[C@@H]21)[C@]12CCCN[C@H]1CCC2

| conformer | shape | relative energy (kJ/mol) |
| --- | --- | --- |
| 1 | O1-C2-C3-C4 89°; C2-C3-C4-C5 -58°; C4-C5-N6-C7 -7°; O1-C2-C16-C17 -11°; C9 on C10 axial; N6 on C15 equatorial; C2 on C16 axial; C24 on C16 equatorial; C22 on C21 axial | 0.0 |
| 2 | O1-C2-C3-C4 78°; C2-C3-C4-C5 113°; C4-C5-N6-C7 -8°; O1-C2-C16-C17 -16°; C9 on C10 axial; N6 on C15 equatorial; C2 on C16 axial; C24 on C16 equatorial; C22 on C21 axial | 1.1 |
| 3 | O1-C2-C3-C4 62°; C2-C3-C4-C5 120°; C4-C5-N6-C7 -5°; O1-C2-C16-C17 111°; C9 on C10 axial; N6 on C15 equatorial; C2 on C16 axial; C24 on C16 equatorial; C22 on C21 axial | 4.5 |
| 4 | O1-C2-C3-C4 70°; C2-C3-C4-C5 115°; C4-C5-N6-C7 9°; O1-C2-C16-C17 110°; C9 on C10 axial; N6 on C15 equatorial; C2 on C16 axial; C24 on C16 equatorial; C22 on C21 axial | 8.5 |
| 5 | O1-C2-C3-C4 -16°; C2-C3-C4-C5 130°; C4-C5-N6-C7 155°; O1-C2-C16-C17 -13°; C9 on C10 axial; N6 on C15 equatorial; C2 on C16 axial; C24 on C16 equatorial; C22 on C21 axial | 12.1 |

### CC(C)C[C@@](O)(C#N)[N+](=O)[O-]

| conformer | shape | relative energy (kJ/mol) |
| --- | --- | --- |
| 1 | C1-C2-C4-C5 61°; C2-C4-C5-O6 44°; C4-C5-O6-H21 -161°; C4-C5-N9-O10 140° | 0.0 |
| 2 | C1-C2-C4-C5 64°; C2-C4-C5-O6 -74°; C4-C5-O6-H21 -153°; C4-C5-N9-O10 -46°; hydrogen bond O6-H···O11 2.03 Å | 1.8 |
| 3 | C1-C2-C4-C5 -65°; C2-C4-C5-O6 69°; C4-C5-O6-H21 -157°; C4-C5-N9-O10 133° | 3.5 |
| 4 | C1-C2-C4-C5 64°; C2-C4-C5-O6 167°; C4-C5-O6-H21 -64°; C4-C5-N9-O10 -96° | 6.0 |
| 5 | C1-C2-C4-C5 93°; C2-C4-C5-O6 -162°; C4-C5-O6-H21 -163°; C4-C5-N9-O10 151° | 7.8 |

### C=C(F)/C=C\c1ccc(N)cc1

| conformer | shape | relative energy (kJ/mol) |
| --- | --- | --- |
| 1 | C1-C2-C4-C5 -171°; C4-C5-C6-C7 37°; C8-C9-N10-H19 -157° | 0.0 |
| 2 | C1-C2-C4-C5 35°; C4-C5-C6-C7 -144°; C8-C9-N10-H19 -26° | 3.1 |
| 3 | C1-C2-C4-C5 -33°; C4-C5-C6-C7 142°; C8-C9-N10-H19 -157° | 3.3 |